**Calculated geometry (gas phase, Å, at the energy minimum)**

50
C15H29NO4S
H 0.360 -0.824 3.810
H -2.021 -2.035 3.227
H 1.211 0.732 3.763
H -1.552 3.801 -2.840
H -1.800 0.399 3.698
H -3.757 -1.700 3.272
H -0.438 -2.557 -3.245
H -2.038 -1.381 0.292
H 0.886 -1.395 -3.221
C 4.146 0.449 -0.989
H -3.058 -2.516 1.868
O 2.547 -1.401 0.614
H -2.016 -0.775 -2.454
H 1.846 -0.658 2.846
H 0.201 1.551 -0.439
N -2.717 -0.457 1.966
C -1.738 0.698 -0.040
O 0.170 0.312 2.085
C -0.369 0.674 -0.759
C 0.421 -0.534 -0.175
S 0.163 -2.131 -1.037
C -1.749 -0.516 0.889
H 2.220 1.022 -1.690
C -1.059 -0.512 -2.910
C 2.682 0.128 -1.266
H -1.237 -0.312 -3.967
C 1.927 -0.270 -0.007
H -0.039 -1.698 1.647
C -0.905 3.087 -2.339
C -2.584 0.596 2.958
C -2.888 -1.741 2.615
H 2.305 -2.164 0.071
C -0.259 -0.719 1.213
H 0.474 0.949 -2.731
H 0.122 3.226 -2.691
H 2.626 -0.670 -2.011
H -3.534 0.687 3.486
H -1.834 1.619 0.532
C 0.943 -0.145 3.180
O 4.920 -0.687 -0.663
C -0.510 0.753 -2.285
H -2.365 1.548 2.485
C -0.070 -1.652 -2.765
H 2.020 0.538 0.721
H 4.432 -1.150 0.026
H -2.570 0.669 -0.740
H 4.204 1.201 -0.192
H 4.600 0.881 -1.880
O -1.384 1.801 -2.666
H -0.938 3.277 -1.263

Structure: CO[C@@H]1CCS[C@@]2([C@@H](O)CCO)[C@@H]1C[C@H](N(C)C)[C@@H]2OC

50
C15H29NO4S
H -1.698 -2.544 0.135
H 1.308 -0.649 -1.050
H -2.035 -1.440 2.124
C 1.640 -3.170 -1.825
H -3.973 -0.464 -1.339
C 1.918 0.850 0.840
O 4.944 0.792 -0.006
C -0.608 1.254 0.450
C 4.395 0.573 1.278
C -0.826 -0.390 -1.254
H -0.753 -3.723 1.013
H 5.104 -0.065 1.804
H 1.575 -3.976 -2.551
C 0.506 0.206 0.735
H -2.113 -0.265 0.461
C -0.779 3.529 -0.294
H 4.323 1.514 1.837
C 3.030 -0.104 1.251
C -3.621 1.737 0.143
H -2.912 0.091 -2.653
H 1.858 1.660 1.580
S 0.187 -0.545 2.379
H -0.536 0.256 -2.084
H 1.595 1.983 -0.683
H 1.299 -2.467 0.583
O 0.404 -3.132 -1.144
O 2.312 1.390 -0.417
H -1.750 3.479 -0.780
H -4.120 0.932 0.707
H -0.953 1.703 1.384
H 2.462 -3.375 -1.133
C -0.829 -2.661 0.783
C 0.416 -0.803 -0.444
H -0.897 3.818 0.754
H -0.154 4.264 -0.796
H -0.909 -2.494 2.949
H 4.247 1.217 -0.517
H -4.388 2.357 -0.318
N -2.737 1.213 -0.886
H 3.073 -0.942 0.551
H 2.816 -0.505 2.240
H -1.342 -1.257 -1.662
O -0.102 2.286 -0.392
H -3.068 2.350 0.851
C -3.525 0.421 -1.819
C 0.401 -2.273 -0.017
C -1.675 0.424 -0.280
C -1.031 -1.856 2.075
H 1.851 -2.237 -2.353
H -4.331 1.038 -2.211

Structure: CO[C@@H]1CCS[C@@]2([C@H](O)CCO)[C@@H]1C[C@H](N(C)C)[C@@H]2OC

50
C15H29NO4S
H 2.183 0.553 -1.673
H 2.690 1.566 -0.322
H 0.838 -0.955 -1.631
C 0.140 0.784 3.249
C 0.578 -0.209 0.422
H -2.055 0.263 -2.371
C -1.048 -1.674 -0.776
H -2.111 -0.720 -3.827
H 2.047 -0.031 3.842
H -0.546 -0.240 -3.163
H 0.852 -1.258 3.447
C -2.382 2.303 2.958
H -0.150 0.928 4.291
O 1.144 -2.533 -0.371
H 2.885 -3.531 -0.588
C -1.773 -0.721 0.171
H -2.681 -1.169 0.572
S 2.021 -0.344 1.534
H 2.466 -2.478 -1.960
H 1.197 3.716 -0.512
C -1.015 -2.867 -2.857
H -1.627 2.773 3.590
C 0.592 1.139 -0.342
H -2.980 3.073 2.481
C 1.229 -0.275 3.166
H -0.527 2.183 0.888
H -1.784 -0.178 3.028
H -1.555 -3.002 -3.794
C 0.469 -1.333 -0.673
C 1.824 2.639 -1.966
H -0.198 1.077 -1.103
H 2.703 2.678 -2.609
H 0.045 -2.693 -3.098
H -0.513 -1.476 1.684
H -1.123 -2.675 -0.346
C -0.708 -0.496 1.234
H 0.543 1.724 2.870
H -2.052 0.218 -0.302
O 0.349 2.271 0.479
O -1.795 1.534 1.924
N -1.613 -1.773 -2.112
C 2.466 -2.568 -0.869
O 1.797 3.858 -1.252
C -1.083 0.395 2.408
C -1.568 -0.554 -2.898
H 0.945 2.552 -2.618
C 1.905 1.415 -1.063
H -3.027 1.675 3.577
H -1.081 -3.785 -2.277
H 3.085 -1.776 -0.444

Structure: CO[C@@H]1CCS[C@]2([C@@H](O)CCO)[C@@H]1C[C@@H](N(C)C)[C@@H]2OC

50
C15H29NO4S
C -2.455 -2.473 0.094
C 3.052 0.865 -0.395
C -1.311 3.140 -1.496
O -0.483 -0.094 2.054
H -0.625 2.607 1.548
H -0.489 3.519 -0.886
H -1.671 1.422 0.151
C -1.767 -0.407 -1.037
H -2.927 -2.829 1.008
C -1.123 0.937 -0.659
C 0.329 2.172 1.855
H -0.318 -0.666 -2.556
H -1.325 3.670 -2.444
H 2.832 -0.970 0.752
H 0.539 3.313 3.665
H 0.376 -1.558 0.274
H 3.976 -1.073 -0.570
H -2.566 -0.248 -1.771
H -4.347 -0.643 -0.232
N -2.301 -1.026 0.188
H -3.929 -0.827 1.486
O 1.964 -2.696 -1.134
C -0.583 -1.161 -1.619
H 3.956 -2.941 -1.698
H 1.125 2.766 1.402
H -1.142 -0.479 1.430
H -1.487 -2.958 0.004
H -3.082 -2.768 -0.757
C 1.907 -1.277 -1.137
H -0.762 -2.211 -1.832
H 2.780 -2.870 -3.030
H 2.005 -0.919 -2.169
C 2.943 -3.216 -2.005
C 0.452 0.735 1.362
C 3.007 -0.666 -0.281
H -2.256 3.310 -0.972
C -3.589 -0.429 0.532
H 3.815 1.177 -1.108
H 3.298 1.318 0.565
C 0.433 2.270 3.371
C 0.323 0.562 -0.169
O -1.147 1.767 -1.799
H 2.852 -4.298 -1.975
C 0.528 -0.922 -0.603
H 1.334 1.740 3.708
S 1.527 1.600 -1.058
H -3.496 0.650 0.630
H -0.904 0.930 3.623
H 1.444 0.376 1.654
O -0.714 1.780 4.037

Structure: CO[C@@H]1CCS[C@]2([C@H](O)CCO)[C@H]1C[C@@H](N(C)C)[C@@H]2OC

55
C17H31NO3S3
H 3.540 0.528 -0.014
N 1.202 -0.910 1.193
H -1.726 -4.457 -0.027
C -2.389 -3.307 2.502
H 1.377 4.521 -1.101
H -5.109 -0.774 -0.185
C -4.253 -1.132 0.383
H -1.252 -3.411 -1.375
H 1.979 -1.539 1.342
C -3.794 -2.749 2.676
H -1.973 -3.466 3.502
H -0.077 -3.781 -0.093
C 2.109 4.132 -1.812
C -1.132 -3.585 -0.310
C -1.912 0.065 1.377
C 2.510 2.441 0.055
H 0.560 0.827 0.308
H -0.391 -2.932 1.935
H -1.713 -0.943 3.268
H 3.335 3.027 0.465
H 3.420 2.428 -1.876
H 1.599 2.827 0.524
H 2.295 2.270 -4.142
O 0.928 -1.572 3.533
H -1.606 -0.068 0.342
H 0.427 1.979 -1.770
C 1.503 4.079 -3.234
H 0.336 -0.868 -1.313
H 2.985 4.777 -1.751
H -4.354 -3.410 3.338
C 2.674 0.982 0.479
H -1.564 1.038 1.723
H 2.861 0.960 1.552
H -3.441 -1.376 -0.293
H 1.996 -1.390 -1.157
O 0.491 0.796 2.903
H 2.107 4.622 -3.958
H 1.309 -0.029 -3.257
H 2.849 0.316 -2.512
S -3.714 0.227 1.434
H -2.444 -4.289 2.029
C 1.414 0.156 0.202
H 0.538 2.339 -4.187
C -1.362 -2.460 1.751
H -3.782 -1.766 3.149
H 0.513 4.535 -3.242
C 1.415 1.860 -2.235
S 0.440 -0.602 2.600
C 1.410 2.584 -3.581
C 1.768 0.382 -2.356
O -1.564 -2.415 0.350
C 1.356 -0.503 -1.175
S -4.851 -2.632 1.221
C 2.442 2.681 -1.444
C -1.282 -1.009 2.266

Structure: CO[C@@H]1CCSCSC[C@@H]1S(=O)(=O)NC1CC[C@@H]2CCC[C@H]2CC1

55
C17H31NO3S3
H -1.881 -1.753 -0.721
C -2.346 2.202 3.176
H -1.115 0.867 2.005
H 1.464 -1.583 -2.952
H 2.111 0.291 0.530
H -3.524 -1.611 1.115
H -4.771 -0.159 3.055
H -3.865 1.746 4.701
C -3.772 0.277 3.065
S 4.579 -1.460 -3.019
H -1.600 1.965 3.936
C -1.263 0.294 -0.747
H -2.326 3.283 3.036
C -2.294 -0.790 -0.423
H 3.437 -1.505 1.576
H -0.428 0.215 -0.054
H -3.950 0.896 1.028
H -0.859 2.884 0.788
O 1.049 -1.713 -0.255
C -1.821 2.380 0.671
C 0.595 -2.971 -0.714
H 5.438 0.080 -1.370
N -0.707 -0.028 -2.074
C 1.906 -0.767 -2.379
O 1.145 1.613 -1.635
H 0.130 -2.898 -1.700
H 6.521 -1.250 -1.747
S 0.731 0.580 -2.539
C -3.724 1.695 3.622
H -0.149 -3.318 -0.001
C 2.873 -0.214 -0.065
O 0.618 0.840 -3.943
S 5.148 -1.876 0.033
C 2.190 -1.245 -0.951
H -3.126 -0.379 3.657
C 3.188 -0.303 -3.089
H 2.876 -2.089 -1.088
H -1.359 0.039 -2.845
H -2.585 3.162 0.698
H 2.979 -0.178 -4.149
H -2.900 1.642 -1.056
H 3.518 0.666 -2.715
C 3.910 -0.831 0.861
H 4.421 -0.050 1.422
H -1.331 2.337 -1.410
C -2.723 -0.871 1.039
C 5.488 -0.998 -1.512
H -1.888 -1.254 1.635
C -1.866 1.705 -0.704
H -3.174 -0.615 -1.052
H 1.418 -3.690 -0.756
H -4.512 2.291 3.158
C -3.182 0.438 1.665
C -2.031 1.446 1.860
H 3.339 0.565 -0.663

Structure: CO[C@@H]1CCSCSC[C@@H]1S(=O)(=O)NC1CC[C@H]2CCC[C@@H]2CC1